Proton affinities (computed, isolated molecules, 298.15 K, ±0.6 kcal/mol)

**CC(=O)Oc1cc2cccc(C#N)c2[nH]1**

{"ion_formed": "CC(=O)Oc1cc2cccc(C#[NH+])c2[nH]1", "atom": "N", "proton_affinity_kcal_per_mol": 200.0}
{"ion_formed": "CC(=[OH+])Oc1cc2cccc(C#N)c2[nH]1", "atom": "O", "proton_affinity_kcal_per_mol": 190.6}

**CC(=O)Oc1cc2cccc(C(C)(C)C)c2[nH]1**

{"ion_formed": "CC(=[OH+])Oc1cc2cccc(C(C)(C)C)c2[nH]1", "atom": "O", "proton_affinity_kcal_per_mol": 198.2}

**CC(=O)Oc1cc2cccc(C(N)=O)c2[nH]1**

{"ion_formed": "CC(=O)Oc1cc2cccc(C(N)=[OH+])c2[nH]1", "atom": "O", "proton_affinity_kcal_per_mol": 214.6}
{"ion_formed": "CC(=[OH+])Oc1cc2cccc(C(N)=O)c2[nH]1", "atom": "O", "proton_affinity_kcal_per_mol": 199.9}

**CC(=O)Oc1cc2cccc(C)c2[nH]1**

{"ion_formed": "CC(=[OH+])Oc1cc2cccc(C)c2[nH]1", "atom": "O", "proton_affinity_kcal_per_mol": 197.4}

**CC(=O)Oc1cc2cccc(C=O)c2[nH]1**

{"ion_formed": "CC(=O)Oc1cc2cccc(C=[OH+])c2[nH]1", "atom": "O", "proton_affinity_kcal_per_mol": 210.0}
{"ion_formed": "CC(=[OH+])Oc1cc2cccc(C=O)c2[nH]1", "atom": "O", "proton_affinity_kcal_per_mol": 196.1}

**CC(=O)Oc1cc2cccc(CN)c2[nH]1**

{"ion_formed": "CC(=O)Oc1cc2cccc(C[NH3+])c2[nH]1", "atom": "N", "proton_affinity_kcal_per_mol": 221.9}
{"ion_formed": "CC(=[OH+])Oc1cc2cccc(CN)c2[nH]1", "atom": "O", "proton_affinity_kcal_per_mol": 202.1}

**CC(=O)Oc1cc2cccc(CO)c2[nH]1**

{"ion_formed": "CC(=[OH+])Oc1cc2cccc(CO)c2[nH]1", "atom": "O", "proton_affinity_kcal_per_mol": 199.9}

**CC(=O)Oc1cc2cccc(Cl)c2[nH]1**

{"ion_formed": "CC(=[OH+])Oc1cc2cccc(Cl)c2[nH]1", "atom": "O", "proton_affinity_kcal_per_mol": 194.2}

**CC(=O)Oc1cc2cccc(O)c2[nH]1**

{"ion_formed": "CC(=[OH+])Oc1cc2cccc(O)c2[nH]1", "atom": "O", "proton_affinity_kcal_per_mol": 197.8}
{"ion_formed": "CC(=O)Oc1cc2cccc([OH2+])c2[nH]1", "atom": "O", "proton_affinity_kcal_per_mol": 181.5}

**CC(=O)Oc1cc2cccc(OC(C)=O)c2[nH]1**

{"ion_formed": "CC(=O)Oc1cc2cccc(OC(C)=[OH+])c2[nH]1", "atom": "O", "proton_affinity_kcal_per_mol": 204.3}
{"ion_formed": "CC(=O)Oc1cc2cccc([OH+]C(C)=O)c2[nH]1", "atom": "O", "proton_affinity_kcal_per_mol": 185.1}

**CC(=O)Oc1cc2cccc(S(C)(=O)=O)c2[nH]1**

{"ion_formed": "CC(=O)Oc1cc2cccc(S(C)(=O)=[OH+])c2[nH]1", "atom": "O", "proton_affinity_kcal_per_mol": 201.5}
{"ion_formed": "CC(=[OH+])Oc1cc2cccc(S(C)(=O)=O)c2[nH]1", "atom": "O", "proton_affinity_kcal_per_mol": 195.0}

**CC(=O)Oc1cc2cccc(S)c2[nH]1**

{"ion_formed": "CC(=[OH+])Oc1cc2cccc(S)c2[nH]1", "atom": "O", "proton_affinity_kcal_per_mol": 195.7}
{"ion_formed": "CC(=O)Oc1cc2cccc([SH2+])c2[nH]1", "atom": "S", "proton_affinity_kcal_per_mol": 193.6}